## Proton affinities, calculated (isolated molecules, 298.15 K, ±0.6 kcal/mol)

### CC(=O)C1CCC(C(=O)O)CC1N(C)C

ion formed                       atom  proton affinity (kcal/mol)
CC(=O)C1CCC(C(=O)O)CC1[NH+](C)C  N     236.5

### CC(=O)C1CCC(C=O)CC1N

ion formed                 atom  proton affinity (kcal/mol)
CC(=O)C1CCC(C=O)CC1[NH3+]  N     230.3

### CC(=O)C1CCC(CO)CC1C1CC1

ion formed                   atom  proton affinity (kcal/mol)
CC(=[OH+])C1CCC(CO)CC1C1CC1  O     205.4